Electron affinities of radicals (calculated, isolated molecules, 298.15 K, ±2 kJ/mol):

| radical | anion | electron affinity (kJ/mol) |
| --- | --- | --- |
| [CH2]S(=O)(=O)N1CCC(C(N)=O)C1 | [CH2-]S(=O)(=O)N1CCC(C(N)=O)C1 | 253.9 |
| CS(=O)(=O)N1CC[C](C(N)=O)C1 | CS(=O)(=O)N1CC[C-](C(N)=O)C1 | 201.4 |
| CS(=O)(=O)N1CCC(C([NH])=O)C1 | CS(=O)(=O)N1CCC(C([NH-])=O)C1 | 341.6 |
| [CH2]S(=O)(=O)N1CCC(C2CC2)C1 | [CH2-]S(=O)(=O)N1CCC(C2CC2)C1 | 208.2 |